# Enthalpies of homolysis, computed (isolated molecules, 298.15 K, from a machine-learned potential, ±1.8 kJ/mol)

## C=CC=NC(N)=O

bond,radicals formed,enthalpy of homolysis (kJ/mol)
N-H,C=CC=NC([NH])=O + [H] (hydrogen atom),481
C-H,[CH]=CC=NC(N)=O + [H] (hydrogen atom),469
C-C,[CH]=C (vinyl radical) + [CH]=NC(N)=O,455
C-H,C=[C]C=NC(N)=O + [H] (hydrogen atom),451
C-H,C=C[C]=NC(N)=O + [H] (hydrogen atom),429
C-N,C=CC=[N] + N[C]=O,341
C-N,C=CC=N[C]=O + [NH2] (amino radical),328

## C=CC=NC1CCC1

bond,radicals formed,enthalpy of homolysis (kJ/mol)
C-H,[CH]=CC=NC1CCC1 + [H] (hydrogen atom),467
C-H,C=[C]C=NC1CCC1 + [H] (hydrogen atom),441
C-C,[CH]=C (vinyl radical) + [CH]=NC1CCC1,436
C-H,C=CC=NC1[CH]CC1 + [H] (hydrogen atom),424
C-H,C=CC=NC1C[CH]C1 + [H] (hydrogen atom),420
C-H,C=C[C]=NC1CCC1 + [H] (hydrogen atom),411
C-N,C=CC=[N] + [CH]1CCC1,333
C-H,C=CC=N[C]1CCC1 + [H] (hydrogen atom),331

## C=CC=NC=C

bond,radicals formed,enthalpy of homolysis (kJ/mol)
C-H,[CH]=CN=CC=C + [H] (hydrogen atom),477
C-H,[CH]=CC=NC=C + [H] (hydrogen atom),468
C-C,[CH]=C (vinyl radical) + [CH]=NC=C,444
C-H,C=[C]C=NC=C + [H] (hydrogen atom),426
C-H,C=C[C]=NC=C + [H] (hydrogen atom),415
C-H,C=[C]N=CC=C + [H] (hydrogen atom),393
C-N,C=CC=[N] + [CH]=C (vinyl radical),385

## C=CC=NC=O

bond,radicals formed,enthalpy of homolysis (kJ/mol)
C-H,[CH]=CC=NC=O + [H] (hydrogen atom),472
C-C,[CH]=C (vinyl radical) + [CH]=NC=O,445
C-H,C=[C]C=NC=O + [H] (hydrogen atom),443
C-H,C=C[C]=NC=O + [H] (hydrogen atom),419
C-N,C=CC=[N] + [CH]=O (formyl radical),323
C-H,C=CC=N[C]=O + [H] (hydrogen atom),287